# Reaction energies (computed, gas phase, 298.15 K, ±0.6 kcal/mol)

reaction	type	reaction enthalpy (kcal/mol)	Gibbs energy of reaction (kcal/mol)
C#CN1CCC(Br)C1 = C#CN1C=CCC1 + Br (hydrogen bromide)	loss of hydrogen bromide	13.4	2.5
C#CN1CCC(Br)C1 + [H][H] (hydrogen) = C=CN1CCC(Br)C1	hydrogenation of the C#C bond to C=C	-47.5	-38.6
C#CN1CCC(C=O)C1 + [H][H] (hydrogen) = C#CN1CCC(CO)C1	hydrogenation of the C=O bond	-18.2	-8.7
C#CN1CCC(C=O)C1 + [H][H] (hydrogen) = C=CN1CCC(C=O)C1	hydrogenation of the C#C bond to C=C	-47.4	-38.0
C#CN1CCC(CC)C1 + C (methane) = C#CN1CCC(C)C1 + CC (ethane)	exchange of groups with methane	2.7	1.8
C#CN1CCC(CC)C1 + ClCl (chlorine) = C#CN1CC(CC)CC1Cl + Cl (hydrogen chloride)	chlorination of a saturated carbon	-34.4	-33.9